**Conformers of CSc1cnoc1CN[C@@H]1CC[C@@H]2CC[C@H](S(C)(=O)=O)CC[C@H]21 (calculated, gas phase, atoms numbered as in the SMILES, hydrogens last, ±0.4 kJ/mol)**

conformer: shape, ΔE (kJ/mol)
- 1: C1-S2-C3-C4 -76°; O6-C7-C8-N9 52°; C7-C8-N9-C10 73°; C8-N9-C10-C11 45°; C15-C16-S17-C18 165°, 0.0
- 2: C1-S2-C3-C4 -83°; O6-C7-C8-N9 -61°; C7-C8-N9-C10 -59°; C8-N9-C10-C11 -69°; C15-C16-S17-C18 166°, 8.8
- 3: C1-S2-C3-C4 84°; O6-C7-C8-N9 71°; C7-C8-N9-C10 61°; C8-N9-C10-C11 -78°; C15-C16-S17-C18 56°, 9.0
- 4: C1-S2-C3-C4 89°; O6-C7-C8-N9 72°; C7-C8-N9-C10 64°; C8-N9-C10-C11 -144°; C15-C16-S17-C18 -71°, 11.4
- 5: C1-S2-C3-C4 58°; O6-C7-C8-N9 106°; C7-C8-N9-C10 -78°; C8-N9-C10-C11 -164°; C15-C16-S17-C18 67°, 13.9